Heats of reaction, calculated (gas phase, 298.15 K, machine-learned potential, ±0.6 kcal/mol)

reaction	ΔH (kcal/mol)
COOCS(C)=O + ClCl (chlorine) → COOCS(=O)CCl + Cl (hydrogen chloride)	-24.3